# Reaction enthalpies from bond strengths (computed, gas phase, 298.15 K, bond dissociation enthalpies in kcal/mol, ±0.4 kcal/mol)

CC(F)CF + chloromethane (CCl) → CC(F)C(C)F + hydrogen chloride (Cl): ΔH -12.5 kcal/mol
  broken: C-H in CC(F)CF 99.8, C-Cl in chloromethane (CCl) 83.6
  formed: C-C in CC(F)C(C)F 92.9, H-Cl in hydrogen chloride (Cl) 103.0